Computed proton affinities (isolated molecules, 298.15 K, ±0.5 kcal/mol)

C=CN1CCOC(C)C1:

| ion formed | atom | proton affinity (kcal/mol) |
| --- | --- | --- |
| C=C[NH+]1CCOC(C)C1 | N | 219.9 |
| C=CN1CC[OH+]C(C)C1 | O | 196.2 |

CSC1CCCC1O:

| ion formed | atom | proton affinity (kcal/mol) |
| --- | --- | --- |
| C[SH+]C1CCCC1O | S | 207.7 |
| CSC1CCCC1[OH2+] | O | 200.9 |

CCC1OCCCS1:

| ion formed | atom | proton affinity (kcal/mol) |
| --- | --- | --- |
| CCC1OCCC[SH+]1 | S | 205.2 |
| CCC1[OH+]CCCS1 | O | 197.8 |